Conformers, computed (isolated molecules, atoms numbered as in the SMILES, hydrogens last, ±0.1 kcal/mol):

**COC(=O)[C@H]1C(=O)NC(=O)[C@@H]1CF**

| conformer | shape | relative energy (kcal/mol) |
| --- | --- | --- |
| 1 | C1-O2-C3-O4 4°; O2-C3-C5-C6 88°; C9-C11-C12-F13 -66° | 0.00 |
| 2 | C1-O2-C3-O4 -3°; O2-C3-C5-C6 -55°; C9-C11-C12-F13 -64° | 1.20 |
| 3 | C1-O2-C3-O4 -1°; O2-C3-C5-C6 -63°; C9-C11-C12-F13 179° | 2.46 |

**COC(=O)[C@H]1C(=O)NC(=O)[C@@H]1CN**

| conformer | shape | relative energy (kcal/mol) |
| --- | --- | --- |
| 1 | C1-O2-C3-O4 4°; O2-C3-C5-C6 92°; C9-C11-C12-N13 -57°; C11-C12-N13-H22 -163° | 0.00 |
| 2 | C1-O2-C3-O4 -2°; O2-C3-C5-C6 -53°; C9-C11-C12-N13 -56°; C11-C12-N13-H22 -160° | 0.95 |
| 3 | C1-O2-C3-O4 2°; O2-C3-C5-C6 87°; C9-C11-C12-N13 -177°; C11-C12-N13-H22 175° | 0.99 |
| 4 | C1-O2-C3-O4 -1°; O2-C3-C5-C6 -51°; C9-C11-C12-N13 172°; C11-C12-N13-H22 -174° | 2.31 |
| 5 | C1-O2-C3-O4 -2°; O2-C3-C5-C6 -56°; C9-C11-C12-N13 72°; C11-C12-N13-H22 178° | 2.37 |